# Enthalpies of isomers, calculated (isolated molecules, 298.15 K, ±0.01 eV)

## C6H11BrO3S

| isomer | enthalpy above the lowest of these (eV) |
| --- | --- |
| COC(=O)[C@@H](Br)CC[S@@](C)=O | 0.000 |
| COC(=O)[C@@H](Br)CC[S@](C)=O | 0.012 |

## C8H12F3OP

| isomer | enthalpy above the lowest of these (eV) |
| --- | --- |
| CP(C)/C=C(/OC(F)(F)F)C1CC1 | 0.000 |
| CP(C)/C=C(\OC(F)(F)F)C1CC1 | 0.078 |

## C15H19N5O2S

| isomer | enthalpy above the lowest of these (eV) |
| --- | --- |
| C[C@@]1(C=O)SCC[C@H]1OCc1ccccc1NCn1cnnn1 | 0.000 |
| C[C@@]1(C=O)SCC[C@@H]1OCc1ccccc1NCn1cnnn1 | 0.174 |